Acidities (calculated, gas phase, 298.15 K, machine-learned potential, ±2 kJ/mol)

**O=Cc1cc(O)cc(S)c1**

ion formed: atom, deprotonation enthalpy (kJ/mol)
- O=Cc1cc(O)cc([S-])c1: S, 1381
- O=Cc1cc([O-])cc(S)c1: O, 1403

**C=NOC(=O)CCC(C)=O**

- C=NOC(=O)[CH-]CC(C)=O: C, 1495
- C=NOC(=O)CCC([CH2-])=O: C, 1502
- C=NOC(=O)C[CH-]C(C)=O: C, 1505